Enthalpies of isomers of C6H12O3S, computed (gas phase, 298.15 K, ±0.5 kcal/mol)

| isomer | enthalpy above the lowest of these (kcal/mol) |
| --- | --- |
| C[C@@H](O)CC(=O)C[S@@](C)=O | 0.0 |
| COC(S)(CC(C)=O)OC | 3.9 |